## Isomers (calculated, gas phase, 298.15 K)

### C12H14NP (±1 kJ/mol)

isomer	enthalpy above the lowest of these (kJ/mol)
CP(C)/C=C/Cc1ccc(C#N)cc1	0
CP(C)/C=C\Cc1ccc(C#N)cc1	3

### C13H17F3N4O2S2 (±1.4 kJ/mol)

isomer	enthalpy above the lowest of these (kJ/mol)
O=C(Cc1nnns1)[C@@H]1CC[C@@H]2S[C@@H]([C@H](CO)C(F)(F)F)C[C@@H]2N1	0
O=C(Cc1nnns1)[C@@H]1CC[C@@H]2S[C@@H]([C@@H](CO)C(F)(F)F)C[C@@H]2N1	5
O=C(Cc1nnns1)[C@@H]1CC[C@@H]2S[C@@H]([C@H](CO)C(F)(F)F)C[C@H]2N1	7
O=C(Cc1nnns1)[C@@H]1CC[C@@H]2S[C@H]([C@@H](CO)C(F)(F)F)C[C@H]2N1	20

### C5H9ClO4 (±0.8 kJ/mol)

isomer	enthalpy above the lowest of these (kJ/mol)
O=C(O)CC[C@@H](O)[C@@H](O)Cl	0
O=C(O)CC[C@@H](O)[C@H](O)Cl	3

### C6H5ClN2O2S (±2 kJ/mol)

isomer	enthalpy above the lowest of these (kJ/mol)
O=C(OCS)c1cnc(Cl)cn1	0
NS(=O)(=O)c1ccc(C#CCl)[nH]1	193

### C5H9NOS (±1.5 kJ/mol)

isomer	enthalpy above the lowest of these (kJ/mol)
CCC(=S)CC(N)=O	0
C[C@@H]1CC(=O)N(S)C1	12
C1C[C@@H]2NCS[C@@H]2O1	67
NCC(=O)/C=C/CS	89
C=CCC(=N)[S@@](C)=O	179
NCC(=S)C[C@@H]1CO1	196

### C10H13O2P (±2 kJ/mol)

isomer	enthalpy above the lowest of these (kJ/mol)
CC(=O)O[P@@H]CCc1ccccc1	0
CC(=O)OC[P@@H]c1ccc(C)cc1	57
CC(=O)OC[P@@H]Cc1ccccc1	62
COC(=O)[P@@H]Cc1ccc(C)cc1	69
CC(=O)CC[P@@H]Oc1ccccc1	69
CC(=O)C[P@@H]COc1ccccc1	138
CP(C)[C@@H](C=O)/C=C/c1ccco1	191
COc1ccc([P@@H]C[C@@H]2CO2)cc1	253

### C6H7F2N3 (±2 kJ/mol)

isomer	enthalpy above the lowest of these (kJ/mol)
CN(C)c1cc(F)nc(F)n1	0
NCc1nccc(C(F)F)n1	32
N#CC[C@@](N)(C#N)CC(F)F	64
N#CCC[C@@](N)(C#N)C(F)F	69
CNc1cnnc(C(F)F)c1	124
NNc1cnccc1C(F)F	124
NCc1cc(C(F)F)cnn1	134

### C14H13NO2 (±1.1 kJ/mol)

isomer	enthalpy above the lowest of these (kJ/mol)
C=C[C@@H](O/C=C\c1ccc(C#N)cc1)C(C)=O	0
C=C[C@@H](O/C=C/c1ccc(C#N)cc1)C(C)=O	4